Conformers of CS(=O)(=O)C(=O)/C=C/[C@H](O)C(F)F (computed, isolated molecules, atoms numbered as in the SMILES, hydrogens last, ±0.1 kcal/mol)

conformer	shape	ΔE (kcal/mol)
1	C1-S2-C5-O6 -1°; S2-C5-C7-C8 -2°; C7-C8-C9-O10 -2°; C8-C9-O10-H20 178°; C8-C9-C11-F12 -64°	0.00
2	C1-S2-C5-O6 0°; S2-C5-C7-C8 -180°; C7-C8-C9-O10 -1°; C8-C9-O10-H20 176°; C8-C9-C11-F12 -62°	0.47
3	C1-S2-C5-O6 -2°; S2-C5-C7-C8 -179°; C7-C8-C9-O10 -9°; C8-C9-O10-H20 -62°; C8-C9-C11-F12 -56°	1.14
4	C1-S2-C5-O6 1°; S2-C5-C7-C8 2°; C7-C8-C9-O10 3°; C8-C9-O10-H20 -173°; C8-C9-C11-F12 180°	1.26